## Conformers of O=C(N[C@@H]1C[C@H]([N+](=O)[O-])CN1)c1cccnc1 (calculated, gas phase, atoms numbered as in the SMILES, hydrogens last, from a machine-learned potential, ±0.1 kcal/mol)

conformer	shape	ΔE (kcal/mol)
1	O1-C2-N3-C4 8°; C2-N3-C4-C5 176°; C5-C6-N7-O8 -37°; O1-C2-C12-C13 -158°; hydrogen bond N3-H···O8 2.14 Å	0.00
2	O1-C2-N3-C4 -5°; C2-N3-C4-C5 -76°; C5-C6-N7-O8 175°; O1-C2-C12-C13 19°	2.20
3	O1-C2-N3-C4 -10°; C2-N3-C4-C5 -81°; C5-C6-N7-O8 -8°; O1-C2-C12-C13 -17°	2.46
4	O1-C2-N3-C4 -11°; C2-N3-C4-C5 -79°; C5-C6-N7-O8 -5°; O1-C2-C12-C13 156°	2.80